Reaction thermochemistry (computed, gas phase, 298.15 K, ±0.5 kcal/mol):

reaction	reaction enthalpy (kcal/mol)	ΔG (kcal/mol)	log10 K
N#CC(Cl)CB(O)O + ClCl ⇌ N#CC(Cl)(Cl)CB(O)O + Cl	-23.0	-22.2	16.3
N#CC(Cl)CB(O)O + ClCl ⇌ N#CC(Cl)C(Cl)B(O)O + Cl	-25.8	-25.3	18.5
N#CCC(Cl)C#N + O ⇌ N#CCC(Cl)C(N)=O	-25.2	-13.7	10.1
N#CCC(Cl)C#N + C ⇌ C#N + CC(Cl)CC#N	-1.9	-2.1	1.5
N#CCC(Cl)CO ⇌ C=C(Cl)CC#N + O	10.1	-1.1	0.8
N#CCC(Cl)CO + C ⇌ CC#N + CC(Cl)CO	-0.4	-1.6	1.2